Geometry, calculated (gas phase, Å, at the energy minimum)

20
C7H10FOP
P 1.345 1.186 1.403
H -4.073 -3.033 -1.435
C 0.840 -0.259 0.350
H 0.908 3.489 0.851
H -0.419 -2.122 -1.074
C -2.543 -1.840 -0.600
H -0.546 2.518 0.629
F -1.401 0.213 1.014
H 3.100 1.341 -0.303
H -2.349 -3.431 -1.973
O 1.654 -0.974 -0.204
H 3.640 0.481 1.144
C 0.528 2.544 0.465
H 3.495 2.242 1.184
C -0.608 -0.575 0.260
C -3.016 -2.821 -1.379
C -1.131 -1.541 -0.504
H 0.738 2.492 -0.603
H -3.221 -1.238 -0.009
C 3.059 1.327 0.785
SMILES: C=C/C=C(\F)C(=O)P(C)C

13
C5H5FOS
C -0.285 0.011 -1.374
H 2.810 -0.206 2.907
F -1.066 0.112 2.232
C -0.922 0.077 -0.076
H 0.790 -0.074 -1.407
H -0.534 0.002 -3.469
O 1.984 -0.139 0.547
H -2.086 0.138 -2.475
C 1.135 -0.073 1.403
S 1.498 -0.104 3.147
C -1.008 0.053 -2.501
C -0.313 0.041 1.117
H -2.003 0.164 -0.052
SMILES: C=C/C=C(/F)C(=O)S

15
C5H7FOSi
C 0.148 0.133 0.198
H 2.569 2.192 1.425
H 0.162 -2.576 -0.001
H 0.702 2.067 2.945
O -0.567 2.246 -0.533
H -1.771 -2.289 -2.368
H -1.113 -0.089 -1.400
C -0.508 -0.629 -0.683
H 0.893 3.947 1.422
H -1.100 -3.859 -1.659
Si 1.143 2.512 1.611
C -1.147 -2.781 -1.635
F 0.938 -0.414 1.147
C 0.109 1.612 0.261
C -0.458 -2.073 -0.730
SMILES: C=C/C=C(\F)C(=O)[SiH3]

22
C11H8ClFO
H 2.969 -2.708 -0.260
H 1.746 2.020 -1.029
H 0.755 -1.875 0.443
O -0.661 1.670 -0.495
C 2.030 0.993 -0.852
H -5.353 1.035 -0.136
C 1.112 0.138 -0.238
C 3.603 -0.802 -1.004
C -2.391 0.025 1.242
C 1.455 -1.197 -0.022
C -0.230 0.693 0.089
H -2.937 1.197 -0.507
C -4.653 0.572 0.542
H -2.799 -0.527 2.081
F -0.341 -0.625 2.076
H 4.003 1.189 -1.689
H -5.057 0.045 1.396
C -3.331 0.653 0.337
Cl 5.159 -1.387 -1.472
C 3.281 0.533 -1.227
C -1.056 0.034 1.137
C 2.698 -1.675 -0.414
SMILES: C=C/C=C(/F)C(=O)c1ccc(Cl)cc1

15
C6H7FO
H 1.357 1.390 -1.012
H 3.150 0.007 -1.869
H -2.146 1.133 2.109
C 1.513 -0.762 -0.772
C -0.286 0.752 0.055
C 0.867 0.521 -0.589
H -2.987 -0.420 1.841
H -3.032 0.882 0.621
H 1.035 -1.632 -0.352
C -1.195 -0.205 0.737
C -2.424 0.380 1.373
F -0.727 2.030 0.117
O -0.945 -1.393 0.769
H 3.151 -1.820 -1.583
C 2.668 -0.864 -1.445
SMILES: C=C/C=C(/F)C(C)=O

12
C5H5FO
C -0.901 0.848 -0.222
C 1.327 -2.047 0.249
F -2.033 0.296 -0.656
O -1.872 3.002 -0.346
H 1.346 -3.122 0.151
H -0.664 -1.843 -0.400
C -0.917 2.309 -0.087
H 1.051 0.629 0.415
C 0.229 -1.342 -0.051
H 2.227 -1.561 0.600
H 0.034 2.731 0.277
C 0.173 0.099 0.069
SMILES: C=C/C=C(\F)C=O